Tautomeric equilibria, calculated (gas phase, 298.15 K, ±0.5 kcal/mol)

tautomer A	tautomer B	ΔH (A to B) (kcal/mol)	ΔG (A to B) (kcal/mol)	B at equilibrium (%)
CC1=CC(C)C(=O)C=C1	Cc1ccc(O)c(C)c1	-18.8	-19.1	>99
CC#CC1CCC(c2ccc(Cl)cc2)=C1O	CC#CC1CCC(c2ccc(Cl)cc2)C1=O	-4.3	-4.3	>99
CC#CC1=C(O)C(c2ccc(Cl)cc2)CC1	CC#CC1CCC(c2ccc(Cl)cc2)C1=O	-2.7	-2.4	98
OC(O)=CC1CC1C=CS	O=C(O)CC1CC1C=CS	-23.1	-22.5	>99
OC(O)=CC1CC1CC=S	O=C(O)CC1CC1C=CS	-23.0	-23.6	>99
O=C(O)CC1CC1CC=S	O=C(O)CC1CC1C=CS	-2.5	-2.1	97